Reaction enthalpies from bond strengths (calculated, gas phase, 298.15 K, bond dissociation enthalpies in kJ/mol, ±2 kJ/mol):

NC1CCN(C=O)C1 + CCl -> CC1CCN(C=O)C1 + NCl: ΔH 82 kJ/mol
  broken: C-N in NC1CCN(C=O)C1 360, C-Cl in CCl 350
  formed: C-C in CC1CCN(C=O)C1 372, N-Cl in NCl 256

NC1CCN(CO)C1 + N -> NN + OCN1CCCC1: ΔH 122 kJ/mol
  broken: N-C in NC1CCN(CO)C1 355, N-H in N 449
  formed: N-N in NN 274, C-H in OCN1CCCC1 408